Calculated positions (Å), relaxed molecules. Atoms in the order of the SMILES, hydrogens last

**C=C(C)CSCCC#N**

{"atoms": ["C", "C", "C", "C", "S", "C", "C", "C", "N", "H", "H", "H", "H", "H", "H", "H", "H", "H", "H", "H"],
 "positions": [[-0.672, -1.52, 1.122], [0.55, -0.993, 0.998], [1.772, -1.825, 0.759], [0.74, 0.49, 1.084], [1.254, 1.241, -0.499], [-0.088, 0.756, -1.603], [-1.283, 1.711, -1.619], [-2.027, 1.7, -0.36], [-2.61, 1.662, 0.638], [-1.537, -0.894, 1.297], [-0.826, -2.59, 1.065], [2.266, -1.528, -0.168], [2.495, -1.683, 1.564], [1.523, -2.882, 0.701], [1.57, 0.738, 1.748], [-0.156, 0.983, 1.452], [0.349, 0.734, -2.6], [-0.403, -0.257, -1.351], [-0.947, 2.728, -1.809], [-1.972, 1.429, -2.417]]}

Bonds of each atom but hydrogen, with their lengths:
C1: C2 1.337, H10 1.082, H11 1.083
C2: C1 1.337, C3 1.498, C4 1.498
C3: C2 1.498, H12 1.092, H13 1.091, H14 1.087
C4: C2 1.498, S5 1.826, H15 1.091, H16 1.087
S5: C4 1.826, C6 1.804
C6: S5 1.804, C7 1.530, H17 1.089, H18 1.090
C7: C6 1.530, C8 1.462, H19 1.088, H20 1.091
C8: C7 1.462, N9 1.156
N9: C8 1.156

**OC/C=C/CC1CC1**

{"atoms": ["O", "C", "C", "C", "C", "C", "C", "C", "H", "H", "H", "H", "H", "H", "H", "H", "H", "H", "H", "H"],
 "positions": [[-1.614, 0.544, -3.531], [-1.012, -0.613, -2.958], [-1.167, -0.647, -1.473], [-0.136, -0.606, -0.627], [-0.254, -0.595, 0.865], [0.35, 0.648, 1.469], [0.871, 0.612, 2.875], [1.831, 0.694, 1.719], [-1.242, 1.307, -3.085], [-1.522, -1.456, -3.423], [0.048, -0.673, -3.222], [-2.182, -0.676, -1.09], [0.872, -0.558, -1.032], [0.267, -1.465, 1.279], [-1.304, -0.685, 1.151], [-0.106, 1.576, 1.152], [0.743, 1.49, 3.49], [0.804, -0.327, 3.405], [2.4, -0.193, 1.481], [2.353, 1.625, 1.559]]}

Bonds of each atom but hydrogen, with their lengths:
O1: C2 1.425, H9 0.959
C2: O1 1.425, C3 1.493, H10 1.089, H11 1.094
C3: C2 1.493, C4 1.334, H12 1.085
C4: C3 1.334, C5 1.497, H13 1.087
C5: C4 1.497, C6 1.508, H14 1.095, H15 1.092
C6: C5 1.508, C7 1.500, C8 1.503, H16 1.081
C7: C6 1.500, C8 1.505, H17 1.080, H18 1.080
C8: C6 1.503, C7 1.505, H19 1.080, H20 1.079

C3=C4 E: C2 and C5 on opposite sides

**CS(=O)(=O)CCCc1ccc(C(F)(F)F)cc1**

{"atoms": ["C", "S", "O", "O", "C", "C", "C", "C", "C", "C", "C", "C", "F", "F", "F", "C", "C", "H", "H", "H", "H", "H", "H", "H", "H", "H", "H", "H", "H", "H"],
 "positions": [[-0.488, 1.558, 3.778], [0.463, 1.996, 2.357], [0.764, 3.397, 2.429], [1.536, 1.047, 2.244], [-0.678, 1.746, 1.014], [-0.133, 2.291, -0.303], [1.03, 1.486, -0.897], [0.647, 0.057, -1.173], [-0.164, -0.256, -2.266], [-0.565, -1.562, -2.508], [-0.151, -2.576, -1.651], [-0.621, -3.982, -1.871], [0.297, -4.881, -1.501], [-0.918, -4.22, -3.153], [-1.729, -4.25, -1.16], [0.66, -2.285, -0.561], [1.055, -0.972, -0.325], [0.192, 1.639, 4.623], [-1.315, 2.254, 3.89], [-0.837, 0.534, 3.674], [-1.587, 2.277, 1.298], [-0.884, 0.677, 0.963], [0.173, 3.328, -0.155], [-0.961, 2.295, -1.013], [1.884, 1.514, -0.224], [1.328, 1.968, -1.829], [-0.475, 0.53, -2.943], [-1.184, -1.794, -3.362], [0.988, -3.077, 0.095], [1.678, -0.737, 0.527]]}

Bonds of each atom but hydrogen, with their lengths:
C1: S2 1.765, H18 1.088, H19 1.087, H20 1.087
S2: C1 1.765, O3 1.435, O4 1.437, C5 1.780
O3: S2 1.435
O4: S2 1.437
C5: S2 1.780, C6 1.526, H21 1.090, H22 1.090
C6: C5 1.526, C7 1.534, H23 1.091, H24 1.091
C7: C6 1.534, C8 1.505, H25 1.088, H26 1.091
C8: C7 1.505, C9 1.397, C17 1.394
C9: C8 1.397, C10 1.387, H27 1.083
C10: C9 1.387, C11 1.391, H28 1.080
C11: C10 1.391, C12 1.499, C16 1.389
C12: C11 1.499, F13 1.337, F14 1.337, F15 1.344
F13: C12 1.337
F14: C12 1.337
F15: C12 1.344
C16: C11 1.389, C17 1.391, H29 1.079
C17: C8 1.394, C16 1.391, H30 1.081